Relaxed molecules, calculated positions (Å). Atoms in the order of the SMILES, hydrogens last

C=C/C=C(\C(=O)CC(C)=O)C(F)(F)F

Double bonds: C1=C2, C3=C4, C5=O6, C8=O10

Angles: C1–C2–C3 120°, C2–C3–C4 127°, C3–C4–C5 123°, C3–C4–C11 119°, C5–C4–C11 118°, C4–C5–O6 121°, C4–C5–C7 118°, O6–C5–C7 121°, C5–C7–C8 111°, C7–C8–C9 116°, C7–C8–O10 121°, C9–C8–O10 123°, C4–C11–F12 112°, C4–C11–F13 111°, C4–C11–F14 113°, F12–C11–F13 106°, F12–C11–F14 107°, F13–C11–F14 107°

C3=C4 E: C2 and C11 on opposite sides

23
C=C/C=C(\C(=O)CC(C)=O)C(F)(F)F
C 3.088 0.038 2.675
C 2.390 0.024 1.531
C 1.204 0.842 1.389
C 0.407 0.936 0.308
C 0.666 0.201 -0.970
O 1.797 -0.037 -1.334
C -0.519 -0.273 -1.780
C -1.255 -1.394 -1.060
C -2.621 -1.734 -1.585
O -0.747 -1.972 -0.128
C -0.826 1.785 0.383
F -1.953 1.047 0.378
F -0.914 2.607 -0.678
F -0.870 2.547 1.473
H 2.793 0.668 3.503
H 3.968 -0.575 2.802
H 2.697 -0.594 0.702
H 0.921 1.411 2.267
H -1.211 0.537 -2.008
H -0.139 -0.666 -2.724
H -2.598 -1.841 -2.670
H -2.981 -2.647 -1.122
H -3.300 -0.912 -1.353

Nc1cc(-c2ccncc2)on1

Aromatic bonds: C2:C3, C2:N12, C3:C4, C4:O11, C5:C6, C5:C10, C6:C7, C7:N8, N8:C9, C9:C10, O11:N12

Angles: N1–C2–C3 127°, N1–C2–N12 121°, C3–C2–N12 112°, C2–C3–C4 104°, C3–C4–C5 133°, C3–C4–O11 110°, C5–C4–O11 117°, C4–C5–C6 121°, C4–C5–C10 121°, C6–C5–C10 118°, C5–C6–C7 119°, C6–C7–N8 124°, C7–N8–C9 117°, N8–C9–C10 124°, C5–C10–C9 119°, C4–O11–N12 109°, C2–N12–O11 105°

19
Nc1cc(-c2ccncc2)on1
N 3.710 -0.555 1.585
C 2.632 -0.202 0.795
C 1.269 -0.542 1.008
C 0.618 0.112 0.012
C -0.788 0.202 -0.364
C -1.196 0.962 -1.458
C -2.548 1.006 -1.769
N -3.495 0.362 -1.083
C -3.091 -0.362 -0.036
C -1.767 -0.476 0.361
O 1.495 0.796 -0.741
N 2.786 0.583 -0.243
H 3.664 -1.497 1.937
H 4.596 -0.364 1.145
H 0.854 -1.159 1.785
H -0.476 1.505 -2.050
H -2.888 1.590 -2.614
H -3.868 -0.880 0.512
H -1.509 -1.080 1.219

C[Si](C)(C)c1cccc(F)c1

Aromatic bonds: C5:C6, C5:C11, C6:C7, C7:C8, C8:C9, C9:C11

Angles: C1–Si2–C3 110°, C1–Si2–C4 110°, C1–Si2–C5 109°, C3–Si2–C4 110°, C3–Si2–C5 109°, C4–Si2–C5 109°, Si2–C5–C6 120°, Si2–C5–C11 122°, C6–C5–C11 118°, C5–C6–C7 121°, C6–C7–C8 120°, C7–C8–C9 118°, C8–C9–F10 119°, C8–C9–C11 123°, F10–C9–C11 119°, C5–C11–C9 120°

24
C[Si](C)(C)c1cccc(F)c1
C -0.024 -2.137 -1.454
Si 0.274 -0.312 -1.199
C -0.820 0.686 -2.336
C 2.065 0.099 -1.528
C -0.131 0.138 0.578
C 0.024 1.457 1.025
C -0.274 1.816 2.335
C -0.737 0.864 3.236
C -0.887 -0.434 2.789
F -1.331 -1.366 3.651
C -0.597 -0.814 1.490
H 0.603 -2.742 -0.798
H 0.209 -2.417 -2.483
H -1.065 -2.404 -1.268
H -0.672 1.756 -2.184
H -1.873 0.468 -2.156
H -0.603 0.465 -3.382
H 2.338 -0.141 -2.557
H 2.723 -0.462 -0.864
H 2.261 1.161 -1.371
H 0.383 2.219 0.344
H -0.148 2.840 2.659
H -0.976 1.112 4.260
H -0.739 -1.849 1.210

C=C[C@H](N/C=C/Cl)c1ccc(F)cc1

Double bonds: C1=C2, C5=C6
Aromatic bonds: C8:C9, C8:C14, C9:C10, C10:C11, C11:C13, C13:C14

Angles: C1–C2–C3 124°, C2–C3–N4 109°, C2–C3–C8 110°, N4–C3–C8 112°, C3–N4–C5 119°, N4–C5–C6 126°, C5–C6–Cl7 120°, C3–C8–C9 119°, C3–C8–C14 121°, C9–C8–C14 119°, C8–C9–C10 121°, C9–C10–C11 118°, C10–C11–F12 119°, C10–C11–C13 122°, F12–C11–C13 119°, C11–C13–C14 119°, C8–C14–C13 121°

C3 [C@H]: H18, N4, C8 anticlockwise seen from C2
C5=C6 E: N4 and Cl7 on opposite sides

25
C=C[C@H](N/C=C/Cl)c1ccc(F)cc1
C -0.921 -2.062 2.510
C -0.574 -0.861 2.050
C 0.305 -0.655 0.849
N 1.527 0.007 1.276
C 2.624 0.013 0.425
C 2.610 -0.284 -0.878
Cl 4.053 -0.155 -1.822
C -0.435 0.158 -0.197
C -1.247 -0.493 -1.122
C -1.974 0.224 -2.065
C -1.870 1.603 -2.063
F -2.562 2.305 -2.975
C -1.074 2.282 -1.160
C -0.355 1.547 -0.223
H -0.573 -2.966 2.029
H -1.565 -2.170 3.370
H -0.931 0.041 2.533
H 0.536 -1.638 0.415
H 1.776 -0.213 2.227
H 3.551 0.326 0.887
H 1.738 -0.579 -1.439
H -1.312 -1.574 -1.109
H -2.604 -0.266 -2.793
H -1.017 3.360 -1.201
H 0.288 2.051 0.484